# Computed electron affinities of radicals (gas phase, 298.15 K, from a machine-learned potential, ±1.9 kJ/mol)

radical: anion; electron affinity (kJ/mol)
- CP(C)(=O)[CH]C(N)=O: CP(C)(=O)[CH-]C(N)=O; 240.7
- CP(C)(=O)CC([NH])=O: CP(C)(=O)CC([NH-])=O; 321.9